# Reaction thermochemistry (calculated, gas phase, 298.15 K, from a machine-learned potential, ±3 kJ/mol)

reaction	type	reaction enthalpy (kJ/mol)	ΔG (kJ/mol)
COCOC(=O)NCN + water, O → COCO + NCNC(=O)O	hydrolysis of the C(=O)-O bond	3.3	-2.1
COCOC(=O)NCN + chlorine, ClCl → COC(Cl)OC(=O)NCN + hydrogen chloride, Cl	chlorination of a saturated carbon	-129.1	-126.9
COCOC(=O)NCN + water, O → COCOC(=O)O + NCN	hydrolysis of the C(=O)-N bond	38.5	35.4
COCOC(=O)NCN + chlorine, ClCl → COCOC(=O)NC(N)Cl + hydrogen chloride, Cl	chlorination of a saturated carbon	-126.0	-123.1
CCC=CC(=O)CS(C)(=O)=O + hydrogen chloride, Cl → CCCC(Cl)C(=O)CS(C)(=O)=O	addition of hydrogen chloride to the C=C bond	-47.0	0.1
CCC=CC(=O)CS(C)(=O)=O + methylamine, CN → CCC=CC(CS(C)(=O)=O)=NC + water, O	imine formation with methylamine	-9.1	-3.9
CCC=CC(=O)CS(C)(=O)=O + 1,3-butadiene, C=CC=C → CCC1CC=CCC1C(=O)CS(C)(=O)=O	Diels-Alder reaction with 1,3-butadiene	-154.7	-90.4
CCC=CC(=O)CS(C)(=O)=O + hydrogen chloride, Cl → CCC(Cl)CC(=O)CS(C)(=O)=O	addition of hydrogen chloride to the C=C bond	-56.6	-10.5
OB(O)C1CCC1c1ccncc1 + nitric acid, O[N+](=O)[O-] → O=[N+]([O-])c1cc(C2CCC2B(O)O)ccn1 + water, O	nitration of the aromatic ring with nitric acid	-123.1	-115.9
OB(O)C1CCC1c1ccncc1 + chlorine, ClCl → OB(O)C1CCC1c1ccnc(Cl)c1 + hydrogen chloride, Cl	chlorination of the aromatic ring	-129.1	-126.2
OB(O)C1CCC1c1ccncc1 + chlorine, ClCl → OB(O)C1CCC1c1ccncc1Cl + hydrogen chloride, Cl	chlorination of the aromatic ring	-127.0	-121.2
OB(O)C1CCC1c1ccncc1 + hydrogen, [H][H] → CCC(CB(O)O)c1ccncc1	opening of the four-membered ring with hydrogen	-146.7	-115.0
NCCC(O)CO + methane, C → CCC(O)CO + methylamine, CN	exchange of groups with methane	34.4	22.1
NCCC(O)CO + methane, C → CC(O)CO + ethylamine, CCN	exchange of groups with methane	26.0	13.4
NCCC(O)CO → NCCC(O)C=O + hydrogen, [H][H]	loss of hydrogen from the alcohol	82.7	45.1
NCCC(O)CO + chlorine, ClCl → NCCC(O)C(O)Cl + hydrogen chloride, Cl	chlorination of a saturated carbon	-141.4	-138.4